Calculated forces (±0.9 kJ/mol/Å), one bond to hydrogen stretched or pressed. Atoms in the order of the SMILES, hydrogens last

| molecule | bond | relaxed length (Å) | length (Å) | force on H, away from its neighbour (kJ/mol/Å) | energy above the relaxed shape (kJ/mol) |
| --- | --- | --- | --- | --- | --- |
| CC#C/C=N\OC(=O)CCCO | C1–H15 | 1.088 | 1.196 | -254.5 | 15.1 |
| C[S@](=O)C1=C[C@@H]1CCO | C8–H18 | 1.094 | 1.204 | -241.2 | 14.7 |